Bonds broken and formed, computed (gas phase, 298.15 K, bond dissociation enthalpies in kJ/mol, machine-learned potential, ±2 kJ/mol):

FC(F)(F)COCS + hydrogen fluoride (F) -> FCC(F)(F)F + OCS: ΔH 23.0 kJ/mol
  broken: C-O in FC(F)(F)COCS 356.2, F-H in hydrogen fluoride (F) 570.3
  formed: C-F in FCC(F)(F)F 461.7, O-H in OCS 441.8